Computed reaction enthalpies from bond strengths (gas phase, 298.15 K, bond dissociation enthalpies in kcal/mol, from a machine-learned potential, ±0.5 kcal/mol)

OCCC1CCNCC1 + hydrogen bromide (Br) -> OCCBr + piperidine (C1CCNCC1); broken C-C in OCCC1CCNCC1 88.7, Br-H in hydrogen bromide (Br) 87.2; formed C-Br in OCCBr 72.4, C-H in piperidine (C1CCNCC1) 99.1; ΔH 175.9 - 171.5 = 4.4 kcal/mol